Conformers, computed (gas phase, atoms numbered as in the SMILES, hydrogens last, ±0.1 kcal/mol)

**OCCc1cccc(Cc2ccc(Cl)cc2)c1**

| conformer | shape | ΔE (kcal/mol) |
| --- | --- | --- |
| 1 | H18-O1-C2-C3 61°; O1-C2-C3-C4 -61°; C2-C3-C4-C5 -83°; C7-C8-C9-C10 75°; C8-C9-C10-C11 71° | 0.00 |
| 2 | H18-O1-C2-C3 -57°; O1-C2-C3-C4 62°; C2-C3-C4-C5 -97°; C7-C8-C9-C10 -128°; C8-C9-C10-C11 59° | 0.08 |
| 3 | H18-O1-C2-C3 57°; O1-C2-C3-C4 -62°; C2-C3-C4-C5 -82°; C7-C8-C9-C10 -113°; C8-C9-C10-C11 -113° | 0.10 |
| 4 | H18-O1-C2-C3 59°; O1-C2-C3-C4 -61°; C2-C3-C4-C5 -83°; C7-C8-C9-C10 62°; C8-C9-C10-C11 -110° | 0.12 |
| 5 | H18-O1-C2-C3 58°; O1-C2-C3-C4 -62°; C2-C3-C4-C5 -84°; C7-C8-C9-C10 -52°; C8-C9-C10-C11 -66° | 0.18 |

**OCc1cccc(Br)c1**

| conformer | shape | ΔE (kcal/mol) |
| --- | --- | --- |
| 1 | H10-O1-C2-C3 -58°; O1-C2-C3-C4 -43° | 0.00 |
| 2 | H10-O1-C2-C3 177°; O1-C2-C3-C4 176° | 0.73 |
| 3 | H10-O1-C2-C3 179°; O1-C2-C3-C4 -1° | 0.73 |

**OCc1cccc(CBr)c1**

| conformer | shape | ΔE (kcal/mol) |
| --- | --- | --- |
| 1 | H11-O1-C2-C3 57°; O1-C2-C3-C4 -136°; C6-C7-C8-Br9 88° | 0.00 |
| 2 | H11-O1-C2-C3 173°; O1-C2-C3-C4 164°; C6-C7-C8-Br9 91° | 0.79 |
| 3 | H11-O1-C2-C3 172°; O1-C2-C3-C4 -34°; C6-C7-C8-Br9 -93° | 0.95 |

**OCc1cccc(CCc2ccccc2)c1**

| conformer | shape | ΔE (kcal/mol) |
| --- | --- | --- |
| 1 | H17-O1-C2-C3 -50°; O1-C2-C3-C4 -89°; C6-C7-C8-C9 86°; C7-C8-C9-C10 57°; C8-C9-C10-C11 -96° | 0.00 |
| 2 | H17-O1-C2-C3 -55°; O1-C2-C3-C4 -43°; C6-C7-C8-C9 -88°; C7-C8-C9-C10 -62°; C8-C9-C10-C11 -78° | 1.22 |
| 3 | H17-O1-C2-C3 -56°; O1-C2-C3-C4 -48°; C6-C7-C8-C9 -90°; C7-C8-C9-C10 -63°; C8-C9-C10-C11 -80° | 1.23 |
| 4 | H17-O1-C2-C3 -51°; O1-C2-C3-C4 109°; C6-C7-C8-C9 93°; C7-C8-C9-C10 -62°; C8-C9-C10-C11 -82° | 1.56 |
| 5 | H17-O1-C2-C3 178°; O1-C2-C3-C4 -13°; C6-C7-C8-C9 -86°; C7-C8-C9-C10 -61°; C8-C9-C10-C11 96° | 2.12 |

**Oc1cccc(CBr)c1**

| conformer | shape | ΔE (kcal/mol) |
| --- | --- | --- |
| 1 | H10-O1-C2-C3 179°; C5-C6-C7-Br8 -93° | 0.00 |
| 2 | H10-O1-C2-C3 0°; C5-C6-C7-Br8 -88° | 0.04 |

**Oc1cccc(CC2CCC2)c1**

| conformer | shape | ΔE (kcal/mol) |
| --- | --- | --- |
| 1 | H13-O1-C2-C3 0°; C5-C6-C7-C8 -83°; C6-C7-C8-C9 -69° | 0.00 |
| 2 | H13-O1-C2-C3 0°; C5-C6-C7-C8 -95°; C6-C7-C8-C9 174° | 0.00 |
| 3 | H13-O1-C2-C3 180°; C5-C6-C7-C8 -83°; C6-C7-C8-C9 -69° | 0.04 |
| 4 | H13-O1-C2-C3 -1°; C5-C6-C7-C8 -89°; C6-C7-C8-C9 -54° | 0.44 |
| 5 | H13-O1-C2-C3 -180°; C5-C6-C7-C8 -90°; C6-C7-C8-C9 53° | 0.46 |